Calculated heats of reaction (gas phase, 298.15 K, ±3 kJ/mol)

reaction                                                                                                             type                                                   heat of reaction (kJ/mol)  ΔG (kJ/mol)
NC(=O)c1ccnc(Br)n1 + ClCl (chlorine) = NC(=O)c1nc(Br)ncc1Cl + Cl (hydrogen chloride)                                 chlorination of the aromatic ring                      -91                        -89
NC(=O)c1ccnc(Br)n1 + ClCl (chlorine) = NC(=O)c1cc(Cl)nc(Br)n1 + Cl (hydrogen chloride)                               chlorination of the aromatic ring                      -123                       -121
NC(=O)c1ccnc(Br)n1 + O (water) = N (ammonia) + O=C(O)c1ccnc(Br)n1                                                    hydrolysis of the C(=O)-N bond                         22                         23
NC(=O)c1ccnc(Cc2ccccc2)n1 + ClCl (chlorine) = NC(=O)c1nc(Cc2ccccc2)ncc1Cl + Cl (hydrogen chloride)                   chlorination of the aromatic ring                      -93                        -90
NC(=O)c1ccnc(Cc2ccccc2)n1 + ClCl (chlorine) = NC(=O)c1cc(Cl)nc(Cc2ccccc2)n1 + Cl (hydrogen chloride)                 chlorination of the aromatic ring                      -128                       -125
NC(=O)c1ccnc(Cc2ccccc2)n1 + C (methane) = Cc1ccccc1 (toluene) + Cc1nccc(C(N)=O)n1                                    exchange of groups with methane                        10                         -7
NC(=O)c1ccnc([N+](=O)[O-])n1 + 3 [H][H] (hydrogen) = NC(=O)c1ccnc(N)n1 + 2 O (water)                                 reduction of the nitro group with hydrogen             -530                       -516
NC(=O)c1ccnc([N+](=O)[O-])n1 + O (water) = N (ammonia) + O=C(O)c1ccnc([N+](=O)[O-])n1                                hydrolysis of the C(=O)-N bond                         26                         27
NC(=O)c1ccnc([N+](=O)[O-])n1 + ClCl (chlorine) = NC(=O)c1nc([N+](=O)[O-])ncc1Cl + Cl (hydrogen chloride)             chlorination of the aromatic ring                      -91                        -89
NC(=O)c1nccc(C=O)n1 + O[N+](=O)[O-] (nitric acid) = NC(=O)c1nc(C=O)cc([N+](=O)[O-])n1 + O (water)                    nitration of the aromatic ring with nitric acid        -104                       -98
NC(=O)c1nccc(C=O)n1 + OO (hydrogen peroxide) = NC(=O)c1nccc(C(=O)O)n1 + O (water)                                    oxidation of the C(=O)-H group with hydrogen peroxide  -370                       -363
NC(=O)c1nccc(C=O)n1 + C (methane) = Cc1nccc(C=O)n1 + NC=O (formamide)                                                exchange of groups with methane                        17                         4
NC(=O)c1nccc(C=O)n1 + [H][H] (hydrogen) = NC(=O)c1nccc(CO)n1                                                         hydrogenation of the C=O bond                          -84                        -48
NC(=O)c1nccc(Cc2ccccc2)n1 + ClCl (chlorine) = NC(=O)c1nccc(C(Cl)c2ccccc2)n1 + Cl (hydrogen chloride)                 chlorination of a saturated carbon                     -114                       -110
NC(=O)c1nccc(Cc2ccccc2)n1 + C (methane) = Cc1nccc(Cc2ccccc2)n1 + NC=O (formamide)                                    exchange of groups with methane                        22                         8
NC(=O)c1nccc(Cc2ccccc2)n1 + O[N+](=O)[O-] (nitric acid) = NC(=O)c1ncc([N+](=O)[O-])c(Cc2ccccc2)n1 + O (water)        nitration of the aromatic ring with nitric acid        -100                       -92
NC(=O)c1nccc([N+](=O)[O-])n1 + C (methane) = Cc1nccc([N+](=O)[O-])n1 + NC=O (formamide)                              exchange of groups with methane                        14                         1
NC(=O)c1nccc([N+](=O)[O-])n1 + O (water) = N (ammonia) + O=C(O)c1nccc([N+](=O)[O-])n1                                hydrolysis of the C(=O)-N bond                         22                         24
NC(=O)c1nccc([N+](=O)[O-])n1 + O[N+](=O)[O-] (nitric acid) = NC(=O)c1ncc([N+](=O)[O-])c([N+](=O)[O-])n1 + O (water)  nitration of the aromatic ring with nitric acid        -67                        -62
NC(=O)c1nccc([N+](=O)[O-])n1 + O[N+](=O)[O-] (nitric acid) = NC(=O)c1nc([N+](=O)[O-])cc([N+](=O)[O-])n1 + O (water)  nitration of the aromatic ring with nitric acid        -94                        -88
NCc1ccnc(C=O)n1 + CO (methanol) = COC(O)c1nccc(CN)n1                                                                 addition of methanol to the carbonyl group             -61                        -6
NCc1ccnc(C=O)n1 + NO (hydroxylamine) = NCc1ccnc(C=NO)n1 + O (water)                                                  oxime formation                                        -67                        -58
NCc1ccnc(C=O)n1 + C#N (hydrogen cyanide) = N#CC(O)c1nccc(CN)n1                                                       addition of hydrogen cyanide to the carbonyl group     -69                        -22
NCc1ccnc(C=O)n1 + C (methane) = C=O (formaldehyde) + Cc1nccc(CN)n1                                                   exchange of groups with methane                        25                         17
NCc1ccnc(CN)n1 + ClCl (chlorine) = NCc1cc(Cl)nc(CN)n1 + Cl (hydrogen chloride)                                       chlorination of the aromatic ring                      -128                       -125
NCc1ccnc(CN)n1 + ClCl (chlorine) = NCc1nccc(C(N)Cl)n1 + Cl (hydrogen chloride)                                       chlorination of a saturated carbon                     -142                       -137
NCc1ccnc(CN)n1 + ClCl (chlorine) = NCc1ncc(Cl)c(CN)n1 + Cl (hydrogen chloride)                                       chlorination of the aromatic ring                      -115                       -113